**Computed isomers (gas phase, 298.15 K)**

C11H19NO2S2 (±0.7 kcal/mol)

isomer	relative enthalpy (kcal/mol)
CC(=O)CCO[C@]12NCCCS[C@@H]1CCS2	0.0
O=S(=O)(N[C@H]1[C@H]2CCCS[C@H]21)C1CCCC1	12.2

C8H12O2 (±0.2 kcal/mol)

isomer	relative enthalpy (kcal/mol)
CC/C=C/[C@H]1C[C@@H]1C(=O)O	0.0
CC/C=C/[C@H]1C[C@H]1C(=O)O	0.2
CC/C=C\[C@H]1C[C@@H]1C(=O)O	1.3
CC/C=C\[C@H]1C[C@H]1C(=O)O	1.6

C12H11FO2 (±0.2 kcal/mol)

isomer	relative enthalpy (kcal/mol)
CC(=O)[C@H](C=O)/C=C/c1ccc(F)cc1	0.0
CC(=O)[C@H](C=O)/C=C\c1ccc(F)cc1	0.7

C12H19F3N2O3S2 (±0.9 kcal/mol)

isomer	relative enthalpy (kcal/mol)
CC(=O)[C@]12CCNC[C@H]1[C@](N)(C(F)(F)F)[C@H](S(C)(=O)=O)SC2	0.0
CC(=O)N[C@]1(NO)C[C@@H]2C[C@H](OC(F)(F)F)[C@H](C)[C@H]2[C@H](S)S1	0.0